Distorted molecules: calculated positions (Å), relaxed positions (Å), forces (kcal/mol/Å, ±0.2) and work on the way back, half of force times distance (kcal/mol); atoms in the order of the SMILES, hydrogens last

**O=C/C(=C/C(F)F)C1CC1**

| atom | x (Å) | y (Å) | z (Å) | x0 (Å) | y0 (Å) | z0 (Å) | Fx (kcal/mol/Å) | Fy (kcal/mol/Å) | Fz (kcal/mol/Å) | work (kcal/mol) |
| --- | --- | --- | --- | --- | --- | --- | --- | --- | --- | --- |
| O1 | 2.558 | -0.663 | 1.346 | 2.609 | -0.708 | 1.355 | 154.4 | -314.3 | 153.7 | 11.7 |
| C2 | 2.153 | 0.242 | 0.942 | 2.090 | 0.276 | 0.886 | -187.5 | 291.5 | -172.5 | 15.7 |
| C3 | 0.687 | 0.327 | 0.396 | 0.670 | 0.333 | 0.452 | -10.5 | 41.9 | 17.4 | 0.7 |
| C4 | 0.205 | 1.537 | 0.019 | 0.224 | 1.528 | 0.043 | -21.4 | -33.0 | -1.2 | -0.1 |
| C5 | -1.246 | 1.870 | -0.378 | -1.181 | 1.838 | -0.337 | 57.4 | -17.3 | 62.3 | 3.4 |
| F6 | -1.325 | 1.912 | -1.691 | -1.281 | 1.969 | -1.691 | -14.9 | 22.9 | -25.9 | 0.3 |
| F7 | -1.588 | 3.034 | 0.287 | -1.527 | 3.038 | 0.198 | 1.9 | -4.6 | -30.1 | 1.4 |
| C8 | -0.148 | -0.863 | 0.525 | -0.108 | -0.926 | 0.536 | 28.3 | -7.8 | 50.4 | 1.1 |
| C9 | -1.037 | -1.346 | -0.512 | -1.086 | -1.335 | -0.533 | -55.5 | 4.6 | -24.6 | 1.6 |
| C10 | 0.293 | -1.991 | -0.276 | 0.232 | -2.041 | -0.415 | 17.5 | -50.5 | -79.8 | 6.3 |
| H11 | 2.664 | 1.178 | 0.742 | 2.654 | 1.218 | 0.766 | 16.7 | 20.8 | 4.5 | 0.4 |
| H12 | 0.864 | 2.341 | -0.031 | 0.904 | 2.371 | -0.006 | 25.2 | 33.0 | -2.0 | 1.0 |
| H13 | -1.872 | 1.121 | 0.025 | -1.906 | 1.098 | -0.012 | -24.7 | -16.0 | 0.7 | 0.6 |
| H14 | -0.335 | -1.251 | 1.510 | -0.328 | -1.245 | 1.547 | -5.1 | 13.9 | 13.7 | 0.3 |
| H15 | -1.970 | -1.879 | -0.193 | -1.977 | -1.859 | -0.221 | 24.4 | 14.3 | -10.1 | 0.2 |
| H16 | -1.156 | -0.636 | -1.349 | -1.217 | -0.680 | -1.382 | 0.2 | -20.7 | 6.4 | 0.3 |
| H17 | 0.981 | -1.814 | -1.139 | 0.975 | -1.832 | -1.169 | -8.6 | -0.2 | 25.2 | -0.4 |
| H18 | 0.272 | -3.063 | -0.021 | 0.253 | -3.043 | -0.017 | 2.2 | 21.6 | 12.0 | 0.2 |

Sum of the work: 44.8 kcal/mol. Energy above the relaxed shape: 41.5 kcal/mol

**COCC(=O)CC(=O)N=[N+]=[N-]**

| atom | x (Å) | y (Å) | z (Å) | x0 (Å) | y0 (Å) | z0 (Å) | Fx (kcal/mol/Å) | Fy (kcal/mol/Å) | Fz (kcal/mol/Å) | work (kcal/mol) |
| --- | --- | --- | --- | --- | --- | --- | --- | --- | --- | --- |
| C1 | 1.535 | 1.211 | 1.383 | 1.551 | 1.236 | 1.380 | 30.8 | 33.9 | -1.9 | 0.7 |
| O2 | 0.308 | 0.643 | 1.084 | 0.298 | 0.661 | 1.070 | -13.7 | 17.9 | -19.3 | 0.4 |
| C3 | 0.268 | -0.709 | 1.357 | 0.252 | -0.702 | 1.410 | -19.4 | 3.0 | 69.3 | 2.0 |
| C4 | -0.968 | -1.318 | 0.798 | -0.980 | -1.326 | 0.790 | -16.5 | -9.2 | -11.8 | 0.2 |
| O5 | -1.432 | -2.343 | 1.221 | -1.440 | -2.355 | 1.220 | 1.2 | -13.1 | 12.5 | 0.1 |
| C6 | -1.626 | -0.626 | -0.354 | -1.592 | -0.597 | -0.387 | 13.0 | 21.5 | -12.5 | 0.7 |
| C7 | -0.572 | -0.326 | -1.406 | -0.566 | -0.302 | -1.445 | -21.4 | 17.7 | -5.7 | 0.3 |
| O8 | 0.443 | -0.926 | -1.578 | 0.449 | -0.931 | -1.610 | 16.2 | -14.4 | 2.9 | 0.0 |
| N9 | -0.964 | 0.766 | -2.253 | -0.959 | 0.792 | -2.260 | -8.5 | -1.3 | 12.8 | -0.1 |
| N10 | -0.144 | 1.010 | -3.142 | -0.124 | 1.019 | -3.165 | 65.3 | 25.0 | -92.2 | 1.8 |
| N11 | 0.547 | 1.295 | -4.046 | 0.568 | 1.299 | -4.003 | -60.3 | -24.4 | 83.3 | 1.1 |
| H12 | 2.359 | 0.710 | 0.842 | 2.351 | 0.737 | 0.825 | -6.8 | 2.7 | 3.6 | 0.0 |
| H13 | 1.749 | 1.169 | 2.455 | 1.761 | 1.163 | 2.450 | -0.4 | -3.5 | 0.7 | 0.0 |
| H14 | 1.562 | 2.310 | 1.104 | 1.506 | 2.281 | 1.093 | -8.7 | -32.1 | 3.3 | 0.7 |
| H15 | 1.102 | -1.236 | 0.986 | 1.120 | -1.236 | 1.008 | 27.3 | -14.9 | -13.7 | 0.1 |
| H16 | 0.227 | -0.855 | 2.493 | 0.216 | -0.854 | 2.491 | 3.2 | -1.9 | -30.8 | 0.0 |
| H17 | -2.040 | 0.329 | 0.003 | -2.034 | 0.341 | -0.053 | -0.5 | -7.5 | -6.8 | 0.1 |
| H18 | -2.390 | -1.250 | -0.817 | -2.375 | -1.223 | -0.813 | -0.8 | 0.8 | 6.1 | 0.0 |

Sum of the work: 8.2 kcal/mol. Energy above the relaxed shape: 8.3 kcal/mol